Conformers, calculated (isolated molecules, atoms numbered as in the SMILES, hydrogens last, ±0.004 eV)

**CC(C)(CN)CO**

{"conformer": "1", "shape": "C1-C2-C4-N5 61°; C2-C4-N5-H16 169°; C1-C2-C6-O7 -55°; C2-C6-O7-H20 -47°; hydrogen bond O7-H···N5 1.98 Å", "energy_above_the_lowest_ev": 0.000}
{"conformer": "2", "shape": "C1-C2-C4-N5 -171°; C2-C4-N5-H16 80°; C1-C2-C6-O7 69°; C2-C6-O7-H20 -69°", "energy_above_the_lowest_ev": 0.118}
{"conformer": "3", "shape": "C1-C2-C4-N5 -177°; C2-C4-N5-H16 80°; C1-C2-C6-O7 -56°; C2-C6-O7-H20 -167°", "energy_above_the_lowest_ev": 0.133}
{"conformer": "4", "shape": "C1-C2-C4-N5 59°; C2-C4-N5-H16 169°; C1-C2-C6-O7 61°; C2-C6-O7-H20 -171°", "energy_above_the_lowest_ev": 0.157}
{"conformer": "5", "shape": "C1-C2-C4-N5 56°; C2-C4-N5-H16 -69°; C1-C2-C6-O7 -59°; C2-C6-O7-H20 71°; hydrogen bond N5-H···O7 2.28 Å", "energy_above_the_lowest_ev": 0.170}

**COCCC(=O)O/N=C\c1ccc(N)cc1**

{"conformer": "1", "shape": "C1-O2-C3-C4 179°; O2-C3-C4-C5 -180°; C3-C4-C5-O6 0°; C4-C5-O7-N8 1°; C5-O7-N8-C9 -179°", "energy_above_the_lowest_ev": 0.000}
{"conformer": "2", "shape": "C1-O2-C3-C4 170°; O2-C3-C4-C5 -76°; C3-C4-C5-O6 -11°; C4-C5-O7-N8 2°; C5-O7-N8-C9 179°", "energy_above_the_lowest_ev": 0.022}
{"conformer": "3", "shape": "C1-O2-C3-C4 -174°; O2-C3-C4-C5 64°; C3-C4-C5-O6 70°; C4-C5-O7-N8 -176°; C5-O7-N8-C9 -153°", "energy_above_the_lowest_ev": 0.032}
{"conformer": "4", "shape": "C1-O2-C3-C4 179°; O2-C3-C4-C5 180°; C3-C4-C5-O6 -6°; C4-C5-O7-N8 176°; C5-O7-N8-C9 173°", "energy_above_the_lowest_ev": 0.052}

**C#C[C@@H](Br)CCC#N**

{"conformer": "1", "shape": "C2-C3-C5-C6 176°; C3-C5-C6-C7 -59°", "energy_above_the_lowest_ev": 0.000}
{"conformer": "2", "shape": "C2-C3-C5-C6 62°; C3-C5-C6-C7 63°", "energy_above_the_lowest_ev": 0.009}
{"conformer": "3", "shape": "C2-C3-C5-C6 -57°; C3-C5-C6-C7 179°", "energy_above_the_lowest_ev": 0.009}
{"conformer": "4", "shape": "C2-C3-C5-C6 175°; C3-C5-C6-C7 -178°", "energy_above_the_lowest_ev": 0.039}
{"conformer": "5", "shape": "C2-C3-C5-C6 61°; C3-C5-C6-C7 179°", "energy_above_the_lowest_ev": 0.042}

**c1nc2nnoc2cc1O[C@@H]1CC[C@@H]2CCCCN[C@@H]2O1**

{"conformer": "1", "shape": "C8-C9-O10-C11 -7°; C9-O10-C11-C12 -168°; O10 on C11 equatorial; C15 on C14 axial; N19 on C20 equatorial", "energy_above_the_lowest_ev": 0.000}
{"conformer": "2", "shape": "C8-C9-O10-C11 173°; C9-O10-C11-C12 -167°; O10 on C11 equatorial; C15 on C14 axial; N19 on C20 equatorial", "energy_above_the_lowest_ev": 0.037}
{"conformer": "3", "shape": "C8-C9-O10-C11 -3°; C9-O10-C11-C12 -172°; O10 on C11 axial; C15 on C14 equatorial; N19 on C20 axial", "energy_above_the_lowest_ev": 0.047}
{"conformer": "4", "shape": "C8-C9-O10-C11 171°; C9-O10-C11-C12 -165°; O10 on C11 equatorial; C15 on C14 axial; N19 on C20 equatorial", "energy_above_the_lowest_ev": 0.061}
{"conformer": "5", "shape": "C8-C9-O10-C11 -178°; C9-O10-C11-C12 -174°; O10 on C11 axial; C15 on C14 equatorial; N19 on C20 axial", "energy_above_the_lowest_ev": 0.096}

**c1nc2nnoc2cc1O[C@@H]1CC[C@@H]2CCCCN[C@H]2O1**

{"conformer": "1", "shape": "C8-C9-O10-C11 -8°; C9-O10-C11-C12 -172°; O10 on C11 axial; C15 on C14 equatorial; N19 on C20 equatorial", "energy_above_the_lowest_ev": 0.000}
{"conformer": "2", "shape": "C8-C9-O10-C11 -10°; C9-O10-C11-C12 -169°", "energy_above_the_lowest_ev": 0.053}
{"conformer": "3", "shape": "C8-C9-O10-C11 170°; C9-O10-C11-C12 -167°; O10 on C11 axial; C15 on C14 equatorial; N19 on C20 equatorial", "energy_above_the_lowest_ev": 0.061}

**c1nc2nnoc2cc1O[C@@H]1CC[C@H]2CCCCN[C@@H]2O1**

{"conformer": "1", "shape": "C8-C9-O10-C11 -4°; C9-O10-C11-C12 -174°", "energy_above_the_lowest_ev": 0.000}
{"conformer": "2", "shape": "C8-C9-O10-C11 -7°; C9-O10-C11-C12 -168°; O10 on C11 equatorial; C15 on C14 equatorial; N19 on C20 equatorial", "energy_above_the_lowest_ev": 0.061}
{"conformer": "3", "shape": "C8-C9-O10-C11 -7°; C9-O10-C11-C12 -168°; O10 on C11 equatorial; C15 on C14 equatorial; N19 on C20 equatorial", "energy_above_the_lowest_ev": 0.070}
{"conformer": "4", "shape": "C8-C9-O10-C11 172°; C9-O10-C11-C12 -167°; O10 on C11 equatorial; C15 on C14 equatorial; N19 on C20 equatorial", "energy_above_the_lowest_ev": 0.097}
{"conformer": "5", "shape": "C8-C9-O10-C11 176°; C9-O10-C11-C12 -169°; O10 on C11 equatorial; C15 on C14 equatorial; N19 on C20 equatorial", "energy_above_the_lowest_ev": 0.109}